Computed isomers of C5H6F3NO (isolated molecules, 298.15 K, ±1.9 kJ/mol)

isomer: ΔH relative to the lowest isomer listed (kJ/mol)
C/N=C(\CC=O)C(F)(F)F: 168
C[C@H](C#N)COC(F)(F)F: 89
O=C1N[C@H](CF)[C@H]1C(F)F: 138
O=C1CC[C@H](C(F)(F)F)N1: 0
O=C1N[C@H](C(F)F)[C@H]1CF: 137
O=CC/N=C/CC(F)(F)F: 148
N#CCCCOC(F)(F)F: 85
C/N=C(/C=O)CC(F)(F)F: 140
O=C1C[C@H](C(F)(F)F)CN1: 3
N#C[C@H](CO)CC(F)(F)F: 94
N#C[C@H](CCO)C(F)(F)F: 101
N#CCCOCC(F)(F)F: 137